Calculated forces (eV/Å, ±0.009) and positions (Å), distorted molecules. Atoms in the order of the SMILES, hydrogens last

NC(=O)C(=O)CC(=O)Oc1ccccc1

Energy above the relaxed shape: 2.648 eV

atom Fx Fy Fz x y z
N1 -0.914 3.013 -0.562 -2.679 1.825 -1.610
C2 2.639 -4.761 -0.311 -2.009 0.723 -1.746
O3 -0.010 2.631 -0.813 -2.222 -0.412 -1.241
C4 -2.101 2.810 0.789 -0.643 0.818 -2.714
O5 0.470 -2.831 0.921 -0.520 1.898 -3.316
C6 -4.059 0.012 -2.148 0.251 -0.432 -2.685
C7 0.966 -0.337 -1.744 0.470 -0.964 -1.304
O8 -0.074 1.672 1.658 0.624 -2.158 -1.185
O9 0.492 -1.104 -1.579 0.621 0.133 -0.467
C10 -0.246 -0.227 -0.301 0.902 -0.168 0.831
C11 3.484 1.655 3.549 2.072 0.169 1.404
C12 -6.848 -3.012 -5.048 2.320 0.017 2.865
C13 -0.045 0.418 3.050 1.241 -0.710 3.486
C14 2.890 2.411 -2.894 0.007 -1.175 2.914
C15 -4.310 -3.320 5.467 -0.076 -0.809 1.462
H16 0.257 -1.000 0.302 -2.422 2.663 -2.149
H17 0.080 -0.694 0.216 -3.547 1.941 -1.117
H18 2.204 1.851 1.043 -0.492 -1.251 -3.215
H19 0.529 -0.603 0.222 1.086 -0.145 -3.309
H20 -0.231 -0.276 -0.232 2.823 0.736 0.858
H21 3.067 1.152 1.531 3.128 0.251 3.400
H22 -0.176 -0.311 -2.091 1.337 -0.757 4.647
H23 0.562 0.245 -0.484 -0.803 -1.639 3.491
H24 1.372 0.604 -0.540 -1.086 -1.098 1.075

CC(=O)N[C@H](C=O)/C=C\N

Energy above the relaxed shape: 4.061 eV

atom Fx Fy Fz x y z
C1 -1.697 -0.518 -3.811 -1.656 2.282 1.015
C2 -7.428 6.382 -7.754 -0.581 1.202 0.838
O3 6.300 -6.062 11.063 -0.232 0.805 1.809
N4 0.258 1.106 -4.289 -0.381 0.800 -0.389
C5 -0.919 -1.618 -3.692 0.697 -0.084 -0.709
C6 -4.415 5.406 1.937 1.196 0.161 -2.231
O7 0.298 -1.924 2.028 0.742 1.015 -3.019
C8 4.341 2.066 10.700 0.189 -1.587 -0.856
C9 -3.580 -1.327 -10.884 0.438 -2.291 0.512
N10 1.123 4.204 5.479 1.090 -1.970 1.552
H11 1.074 0.204 0.324 -2.164 2.581 0.053
H12 0.063 1.062 1.128 -1.201 3.128 1.430
H13 0.487 -0.046 1.376 -2.567 1.858 1.422
H14 0.887 -1.281 1.796 -0.762 1.394 -1.196
H15 0.120 -0.609 -0.530 1.482 0.092 0.041
H16 3.910 -3.256 -1.364 1.964 -0.374 -2.519
H17 -1.615 -1.755 -3.014 -0.179 -2.014 -1.672
H18 -0.008 -0.091 0.767 0.165 -3.332 0.341
H19 0.379 1.051 -1.075 0.913 -2.579 2.382
H20 0.422 -2.995 -0.187 0.980 -0.874 1.777

CC(=O)N[C@H]1C(=O)NC(=O)[C@H]1C(N)=O

Energy above the relaxed shape: 0.376 eV

atom Fx Fy Fz x y z
C1 -0.008 0.011 0.012 -2.712 1.313 0.205
C2 -0.023 -0.015 0.002 -1.459 0.653 -0.292
O3 0.024 0.018 -0.011 -0.550 1.273 -0.826
N4 -0.017 0.028 0.001 -1.372 -0.694 -0.132
C5 0.075 -0.049 -0.022 -0.115 -1.336 -0.408
C6 -0.019 -0.029 -0.025 0.257 -1.149 -1.886
O7 0.017 0.019 -0.001 -0.405 -1.461 -2.836
N8 -0.018 -0.008 -0.021 1.519 -0.579 -1.935
C9 0.010 0.005 0.023 1.987 -0.153 -0.715
O10 0.038 -0.027 -0.106 2.947 0.564 -0.555
C11 -0.243 -0.358 -0.193 1.128 -0.814 0.352
C12 -0.718 -1.740 -1.484 0.838 -0.022 1.620
N13 -1.397 3.284 6.128 1.715 0.914 1.821
O14 0.084 0.272 0.262 -0.093 -0.345 2.339
H15 0.001 -0.004 -0.001 -3.149 1.885 -0.610
H16 0.003 -0.005 -0.010 -3.442 0.602 0.584
H17 -0.002 -0.001 0.005 -2.440 2.006 0.997
H18 -0.003 -0.007 0.010 -1.957 -1.118 0.564
H19 -0.009 0.003 -0.004 -0.256 -2.401 -0.240
H20 -0.005 -0.003 0.006 1.910 -0.237 -2.799
H21 -0.008 0.003 -0.016 1.707 -1.680 0.690
H22 0.565 -1.705 -2.635 1.539 1.505 2.736
H23 1.650 0.305 -1.923 2.419 1.219 1.246

CC/C=C(\C(=O)O)C1CC1

Energy above the relaxed shape: 1.950 eV

atom Fx Fy Fz x y z
C1 5.310 3.242 -2.725 -1.288 2.473 0.879
C2 1.919 -2.987 1.625 -1.098 1.240 1.582
C3 -3.199 -0.201 -0.373 -0.800 0.077 0.618
C4 -1.017 1.161 1.011 0.341 -0.513 0.239
C5 -4.673 -0.637 -2.552 1.636 -0.053 0.874
O6 1.329 2.105 1.259 1.817 1.054 1.232
O7 2.001 -2.048 0.224 2.435 -1.047 0.843
C8 -0.477 1.024 -3.063 0.341 -1.621 -0.713
C9 -1.254 -0.356 1.540 0.776 -1.318 -2.176
C10 2.139 7.314 2.383 -0.658 -1.806 -1.895
H11 -0.510 0.142 0.583 -1.378 3.370 1.462
H12 -0.764 -0.219 -0.565 -1.978 2.476 0.073
H13 -3.241 -0.534 1.108 -0.132 2.712 0.336
H14 -0.644 -0.894 0.468 -2.008 1.077 2.118
H15 -1.141 0.643 -1.043 -0.257 1.217 2.356
H16 2.076 0.761 0.785 -1.793 -0.349 0.146
H17 1.788 0.077 0.616 3.242 -0.692 1.164
H18 0.949 -1.973 0.752 0.693 -2.509 -0.341
H19 -0.420 -0.725 -0.095 0.995 -0.263 -2.398
H20 1.095 -0.528 -0.613 1.368 -2.064 -2.611
H21 0.081 -1.434 -0.181 -1.332 -0.913 -1.929
H22 -1.349 -3.933 -1.144 -0.984 -2.714 -2.086